**Computed reaction thermochemistry (gas phase, 298.15 K, from a machine-learned potential, ±0.04 eV)**

reaction: type; ΔH (eV); Gibbs energy of reaction (eV)
CSC1CN([N+](=O)[O-])CCO1 + ClCl -> O=[N+]([O-])N1CCOC(SCCl)C1 + Cl: chlorination of a saturated carbon; -1.185; -1.138
CSC1CN([N+](=O)[O-])CCO1 + ClCl -> CSC1OCCN([N+](=O)[O-])C1Cl + Cl: chlorination of a saturated carbon; -1.231; -1.193
CSC1CN([N+](=O)[O-])CCO1 + OO -> CS(=O)C1CN([N+](=O)[O-])CCO1 + O: oxidation of the sulfur atom with hydrogen peroxide; -2.130; -2.062
CSC1CN(c2ccccc2)CCO1 + ClCl -> CSC1OCCN(c2ccccc2)C1Cl + Cl: chlorination of a saturated carbon; -1.321; -1.285
CSC1CN(c2ccccc2)CCO1 + ClCl -> CSC1CN(c2ccccc2Cl)CCO1 + Cl: chlorination of the aromatic ring; -1.208; -1.178
CSC1CN(c2ccccc2)CCO1 + ClCl -> CSC1CN(c2cccc(Cl)c2)CCO1 + Cl: chlorination of the aromatic ring; -1.293; -1.262
CSC1CN(c2ccccc2)CCO1 + O[N+](=O)[O-] -> CSC1CN(c2cccc([N+](=O)[O-])c2)CCO1 + O: nitration of the aromatic ring with nitric acid; -1.341; -1.270
CSC1CN(c2ccccc2)CCO1 + OO -> CS(=O)C1CN(c2ccccc2)CCO1 + O: oxidation of the sulfur atom with hydrogen peroxide; -2.220; -2.144
CSC1CN(c2ccccc2)CCO1 + ClCl -> CSC1CN(c2ccccc2)CC(Cl)O1 + Cl: chlorination of a saturated carbon; -1.385; -1.366
CSC1CN(c2ccccc2)CCO1 + O[N+](=O)[O-] -> CSC1CN(c2ccc([N+](=O)[O-])cc2)CCO1 + O: nitration of the aromatic ring with nitric acid; -1.353; -1.295